# Reaction thermochemistry (calculated, gas phase, 298.15 K, machine-learned potential, ±0.8 kcal/mol)

| reaction | reaction enthalpy (kcal/mol) | ΔG (kcal/mol) |
| --- | --- | --- |
| CS(=O)(=O)c1cc(N)[nH]n1 + O[N+](=O)[O-] ⇌ CS(=O)(=O)c1n[nH]c(N)c1[N+](=O)[O-] + O | -26.9 | -24.6 |
| CS(=O)(=O)c1cc(N)[nH]n1 + ClCl ⇌ CS(=O)(=O)c1n[nH]c(N)c1Cl + Cl | -24.3 | -23.7 |
| CS(=O)(=O)c1cc(N)[nH]n1 + ClCl ⇌ Nc1cc(S(=O)(=O)CCl)n[nH]1 + Cl | -23.2 | -22.6 |
| COC(CC(N)=O)=NCc1ccc([N+](=O)[O-])cc1 + O ⇌ COC(CC(=O)O)=NCc1ccc([N+](=O)[O-])cc1 + N | 3.5 | 3.8 |
| COC(CC(N)=O)=NCc1ccc([N+](=O)[O-])cc1 + O[N+](=O)[O-] ⇌ COC(CC(N)=O)=NCc1ccc([N+](=O)[O-])cc1[N+](=O)[O-] + O | -25.9 | -23.9 |
| COC(CC(N)=O)=NCc1ccc([N+](=O)[O-])cc1 + [H][H] ⇌ COC(CC(N)=O)NCc1ccc([N+](=O)[O-])cc1 | -12.9 | -4.2 |
| COC(CC(N)=O)=NCc1ccc([N+](=O)[O-])cc1 + ClCl ⇌ COC(CC(N)=O)=NCc1ccc([N+](=O)[O-])c(Cl)c1 + Cl | -22.2 | -21.1 |
| COC(CC(N)=O)=NCc1ccc([N+](=O)[O-])cc1 + C ⇌ CCC(=NCc1ccc([N+](=O)[O-])cc1)OC + NC=O | 9.5 | 6.8 |
| COC(CC(N)=O)=NCc1ccc([N+](=O)[O-])cc1 + ClCl ⇌ COC(CC(N)=O)=NCc1ccc([N+](=O)[O-])cc1Cl + Cl | -27.8 | -26.7 |
| COC(CC(N)=O)=NCc1ccc([N+](=O)[O-])cc1 + 3 [H][H] ⇌ COC(CC(N)=O)=NCc1ccc(N)cc1 + 2 O | -108.4 | -105.3 |
| N#CC(CO)C(=O)NCC1CC1 + [H][H] ⇌ CC(C)CNC(=O)C(C#N)CO | -37.9 | -29.8 |
| N#CC(CO)C(=O)NCC1CC1 ⇌ C=C(C#N)C(=O)NCC1CC1 + O | 8.6 | -3.1 |
| N#CC(CO)C(=O)NCC1CC1 + C ⇌ CCO + N#CCC(=O)NCC1CC1 | 5.8 | 2.7 |
| N#CC(CO)C(=O)NCC1CC1 ⇌ N#CC(C=O)C(=O)NCC1CC1 + [H][H] | 25.0 | 15.6 |
| N#CC(CO)C(=O)NCC1CC1 + O ⇌ NC(=O)C(CO)C(=O)NCC1CC1 | -23.5 | -11.4 |
| N#CC(CO)C(=O)NCC1CC1 + ClCl ⇌ N#CC(C(=O)NCC1CC1)C(O)Cl + Cl | -29.4 | -29.1 |
| N#CC(CO)C(=O)NCC1CC1 + ClCl ⇌ N#CC(CO)C(=O)NC(Cl)C1CC1 + Cl | -29.9 | -29.4 |
| N#CC(CO)C(=O)NCC1CC1 + C ⇌ CC(=O)NCC1CC1 + N#CCCO | 4.8 | 0.9 |
| N#Cc1ccc(O)nn1 + O ⇌ NC(=O)c1ccc(O)nn1 | -26.1 | -14.7 |
| N#Cc1ccc(O)nn1 + C ⇌ C#N + Cc1ccc(O)nn1 | 3.1 | 2.1 |
| N#Cc1ccc(O)nn1 + ClCl ⇌ N#Cc1nnc(O)cc1Cl + Cl | -26.3 | -25.8 |
| N#Cc1ccc(O)nn1 + O[N+](=O)[O-] ⇌ N#Cc1cc([N+](=O)[O-])c(O)nn1 + O | -20.7 | -19.2 |
| N#Cc1ccc(O)nn1 + ClCl ⇌ N#Cc1cc(Cl)c(O)nn1 + Cl | -25.7 | -25.2 |
| N#Cc1ccc(O)nn1 + O[N+](=O)[O-] ⇌ N#Cc1nnc(O)cc1[N+](=O)[O-] + O | -18.8 | -17.5 |
| C(=Cc1ccco1)OCc1ccco1 + Br ⇌ BrC(Cc1ccco1)OCc1ccco1 | -15.7 | -4.8 |
| C(=Cc1ccco1)OCc1ccco1 + Cl ⇌ ClC(Cc1ccco1)OCc1ccco1 | -13.5 | -2.7 |
| C(=Cc1ccco1)OCc1ccco1 + ClCl ⇌ ClC(OC=Cc1ccco1)c1ccco1 + Cl | -28.6 | -28.1 |
| C(=Cc1ccco1)OCc1ccco1 + ClCl ⇌ Clc1ccc(COC=Cc2ccco2)o1 + Cl | -26.0 | -25.0 |
| C(=Cc1ccco1)OCc1ccco1 + C ⇌ COC=Cc1ccco1 + Cc1ccco1 | 2.1 | -0.5 |
| C(=Cc1ccco1)OCc1ccco1 + Cl ⇌ ClC(COCc1ccco1)c1ccco1 | -7.2 | 3.4 |
| C(=Cc1ccco1)OCc1ccco1 + O[N+](=O)[O-] ⇌ O=[N+]([O-])c1ccc(COC=Cc2ccco2)o1 + O | -25.3 | -23.8 |
| C(=Cc1ccco1)OCc1ccco1 + [H][H] ⇌ c1coc(CCOCc2ccco2)c1 | -23.6 | -15.3 |
| CSCCc1cccc(CO)c1 ⇌ CSCCc1cccc(C=O)c1 + [H][H] | 13.6 | 5.3 |
| CSCCc1cccc(CO)c1 + O[N+](=O)[O-] ⇌ CSCCc1cc(CO)cc([N+](=O)[O-])c1 + O | -30.7 | -29.3 |
| CSCCc1cccc(CO)c1 + O[N+](=O)[O-] ⇌ CSCCc1cccc(CO)c1[N+](=O)[O-] + O | -28.9 | -26.1 |
| CSCCc1cccc(CO)c1 + ClCl ⇌ CSCC(Cl)c1cccc(CO)c1 + Cl | -30.3 | -29.6 |
| CSCCc1cccc(CO)c1 + OO ⇌ CS(=O)CCc1cccc(CO)c1 + O | -52.3 | -50.3 |
| CSCCc1cccc(CO)c1 + ClCl ⇌ CSCCc1cccc(C(O)Cl)c1 + Cl | -33.3 | -32.2 |
| CSCCc1cccc(CO)c1 + ClCl ⇌ CSCCc1cccc(CO)c1Cl + Cl | -29.6 | -28.9 |
| CSCCc1cccc(CO)c1 + C ⇌ CCSC + Cc1cccc(CO)c1 | 3.4 | -0.2 |
| C=CCOC(=O)c1cccc(OC)c1 + O ⇌ C=CCO + COc1cccc(C(=O)O)c1 | 3.9 | 2.1 |
| C=CCOC(=O)c1cccc(OC)c1 + [H][H] ⇌ CCCOC(=O)c1cccc(OC)c1 | -31.8 | -23.3 |
| C=CCOC(=O)c1cccc(OC)c1 + BrBr ⇌ COc1cccc(C(=O)OCC(Br)CBr)c1 | -29.1 | -16.6 |
| C=CCOC(=O)c1cccc(OC)c1 + ClCl ⇌ C=CCOC(=O)c1cccc(OCCl)c1 + Cl | -29.7 | -29.2 |
| C=CCOC(=O)c1cccc(OC)c1 + C ⇌ C=C + CCOC(=O)c1cccc(OC)c1 | 3.3 | 2.2 |
| C=CCOC(=O)c1cccc(OC)c1 + Br ⇌ COc1cccc(C(=O)OCCCBr)c1 | -18.0 | -6.6 |
| C=CCOC(=O)c1cccc(OC)c1 + Cl ⇌ COc1cccc(C(=O)OCCCCl)c1 | -16.4 | -5.2 |
| C=CCOC(=O)c1cccc(OC)c1 + O ⇌ COc1cccc(C(=O)OCC(C)O)c1 | -14.2 | -2.3 |
| NC(C(=O)O)C(=O)NCCO + ClCl ⇌ NC(Cl)(C(=O)O)C(=O)NCCO + Cl | -26.0 | -25.2 |
| NC(C(=O)O)C(=O)NCCO + CO ⇌ COC(=O)C(N)C(=O)NCCO + O | -1.8 | -1.3 |
| NC(C(=O)O)C(=O)NCCO + CN ⇌ CNC(=O)C(N)C(=O)NCCO + O | -10.0 | -9.4 |
| NC(C(=O)O)C(=O)NCCO + O ⇌ NC(C(=O)O)C(=O)O + NCCO | 9.9 | 8.4 |
| NC(C(=O)O)C(=O)NCCO ⇌ NC(C(=O)O)C(=O)NCC=O + [H][H] | 18.7 | 9.3 |
| NC(C(=O)O)C(=O)NCCO ⇌ C=CNC(=O)C(N)C(=O)O + O | 6.8 | -4.7 |
| NC(C(=O)O)C(=O)NCCO + C ⇌ CCO + CNC(=O)C(N)C(=O)O | 5.1 | 1.7 |
| NC(C(=O)O)C(=O)NCCO + ClCl ⇌ NC(C(=O)O)C(=O)NC(Cl)CO + Cl | -29.7 | -29.5 |
| COC(=O)COC(=O)C(N)C(=O)OC + C ⇌ COC(=O)CN + COC(=O)COC(C)=O | 0.7 | -3.1 |
| COC(=O)COC(=O)C(N)C(=O)OC + ClCl ⇌ COC(=O)COC(=O)C(N)(Cl)C(=O)OC + Cl | -26.1 | -25.2 |
| COC(=O)COC(=O)C(N)C(=O)OC + C ⇌ COC(=O)C(N)C(=O)OC + COC(C)=O | 1.7 | -1.9 |
| COC(=O)COC(=O)C(N)C(=O)OC + O ⇌ CO + COC(=O)C(N)C(=O)OCC(=O)O | 5.2 | 3.9 |
| COC(=O)COC(=O)C(N)C(=O)OC + ClCl ⇌ COC(=O)C(N)C(=O)OCC(=O)OCCl + Cl | -26.1 | -25.4 |
| COC(=O)COC(=O)C(N)C(=O)OC + O ⇌ COC(=O)C(N)C(=O)O + COC(=O)CO | 0.7 | -1.1 |
| COCC=NCC(N)=O + ClCl ⇌ NC(=O)CN=CCOCCl + Cl | -31.9 | -30.8 |
| COCC=NCC(N)=O + C ⇌ CC=NCC(N)=O + COC | 2.6 | 0.8 |
| COCC=NCC(N)=O + O ⇌ COCC=NCC(=O)O + N | 3.7 | 3.7 |
| COCC=NCC(N)=O + ClCl ⇌ COC(Cl)C=NCC(N)=O + Cl | -33.3 | -32.6 |
| COCC=NCC(N)=O + [H][H] ⇌ COCCNCC(N)=O | -22.9 | -14.2 |
| COCC=NCC(N)=O + C ⇌ CC(N)=O + CN=CCOC | 5.1 | 1.5 |
| NC(=O)c1cccc(C(=O)NCC(=O)O)c1 + O ⇌ NC(=O)c1cccc(C(=O)O)c1 + NCC(=O)O | 5.2 | 3.3 |
| NC(=O)c1cccc(C(=O)NCC(=O)O)c1 + ClCl ⇌ NC(=O)c1cccc(C(=O)NCC(=O)O)c1Cl + Cl | -22.4 | -21.5 |
| NC(=O)c1cccc(C(=O)NCC(=O)O)c1 ⇌ CNC(=O)c1cccc(C(N)=O)c1 + O=C=O | -5.7 | -17.0 |
| NC(=O)c1cccc(C(=O)NCC(=O)O)c1 + ClCl ⇌ NC(=O)c1cc(C(=O)NCC(=O)O)ccc1Cl + Cl | -25.7 | -24.7 |
| NC(=O)c1cccc(C(=O)NCC(=O)O)c1 + CN ⇌ CNC(=O)CNC(=O)c1cccc(C(N)=O)c1 + O | -8.0 | -7.4 |
| NC(=O)c1cccc(C(=O)NCC(=O)O)c1 + C ⇌ CC(=O)O + CNC(=O)c1cccc(C(N)=O)c1 | 3.4 | 0.1 |
| NC(=O)c1cccc(C(=O)NCC(=O)O)c1 + C ⇌ Cc1cccc(C(N)=O)c1 + O=CNCC(=O)O | 8.8 | 5.5 |
| NC(=O)c1cccc(C(=O)NCC(=O)O)c1 + CO ⇌ COC(=O)CNC(=O)c1cccc(C(N)=O)c1 + O | -5.4 | -4.0 |
| c1ccc(Cc2cccc3ccccc23)cc1 + C ⇌ Cc1cccc2ccccc12 + Cc1ccccc1 | 2.8 | -0.6 |
| c1ccc(Cc2cccc3ccccc23)cc1 + ClCl ⇌ Clc1cccc(Cc2cccc3ccccc23)c1 + Cl | -29.7 | -28.9 |
| c1ccc(Cc2cccc3ccccc23)cc1 + ClCl ⇌ Clc1cccc2c(Cc3ccccc3)cccc12 + Cl | -29.2 | -28.5 |
| c1ccc(Cc2cccc3ccccc23)cc1 + O[N+](=O)[O-] ⇌ O=[N+]([O-])c1ccccc1Cc1cccc2ccccc12 + O | -28.5 | -26.6 |
| c1ccc(Cc2cccc3ccccc23)cc1 + O[N+](=O)[O-] ⇌ O=[N+]([O-])c1ccc(Cc2ccccc2)c2ccccc12 + O | -26.9 | -25.3 |
| c1ccc(Cc2cccc3ccccc23)cc1 + ClCl ⇌ ClC(c1ccccc1)c1cccc2ccccc12 + Cl | -27.3 | -26.6 |